# Binding of pairs of molecules (computed, gas phase, best geometry found, against the relaxed molecules far apart, ±0.1 kcal/mol)

pair                                            energy gained on contact (kcal/mol)  closest contact
2-hydroxypyridine, Oc1ccccn1 with fluorine, FF  2.2                                  H···F 2.34 Å
CO[C@@H](C)Br with ammonia, N                   4.1                                  H···H 2.45 Å
BrC1=NCCO1 with chloromethane, CCl              4.9                                  N···H 2.48 Å
O=C(S)CCCl with hydrogen chloride, Cl           6.0                                  O···H 1.86 Å

14
Oc1ccccn1 and FF, energy gained on contact 2.2 kcal/mol
O 0.929 1.969 0.032
C 0.162 0.874 -0.137
C -1.062 1.020 -0.796
C -1.836 -0.111 -0.959
C -1.375 -1.335 -0.470
C -0.148 -1.361 0.164
N 0.618 -0.273 0.333
H 1.721 1.679 0.501
H -1.367 1.991 -1.153
H -2.790 -0.045 -1.461
H -1.954 -2.239 -0.581
H 0.254 -2.284 0.561
F 4.032 0.166 2.345
F 2.815 -0.052 1.623

16
CO[C@@H](C)Br and N, energy gained on contact 4.1 kcal/mol
C -1.774 0.603 -0.587
O -0.835 1.376 0.148
C 0.272 0.682 0.535
C 1.315 1.629 1.054
Br -0.182 -0.615 2.023
H -1.287 0.111 -1.429
H -2.531 1.295 -0.941
H -2.230 -0.149 0.058
H 0.623 -0.004 -0.235
H 2.182 1.082 1.411
H 0.906 2.225 1.866
H 1.614 2.292 0.242
N 0.473 -2.358 -1.122
H -0.300 -2.901 -1.484
H 1.318 -2.824 -1.427
H 0.437 -2.445 -0.113

15
BrC1=NCCO1 and CCl, energy gained on contact 4.9 kcal/mol
Br 2.895 -0.640 0.434
C 1.327 -0.364 -0.533
N 0.771 0.757 -0.692
C -0.430 0.473 -1.497
C -0.441 -1.058 -1.666
O 0.805 -1.486 -1.057
H -0.355 1.001 -2.446
H -1.309 0.833 -0.968
H -0.432 -1.388 -2.700
H -1.250 -1.539 -1.123
C -0.230 0.801 2.506
Cl -1.221 -0.532 1.855
H -0.884 1.465 3.059
H 0.520 0.369 3.158
H 0.234 1.308 1.668